**Effects of one substituent (calculated, gas phase, 298.15 K, ±0.5 kcal/mol)**

Bond dissociation enthalpy:

substituent: molecule; product; bond dissociation enthalpy (kcal/mol)
dimethylamino: CN(C)CS(=O)(=O)NCO; CN(C)C[S](=O)=O + [NH]CO; 70.4
amino: NCS(=O)(=O)NCO; NC[S](=O)=O + [NH]CO; 75.0
methoxy: COCS(=O)(=O)NCO; COC[S](=O)=O + [NH]CO; 75.2
aminomethyl: NCCS(=O)(=O)NCO; NCC[S](=O)=O + [NH]CO; 75.7
tert-butyl: CC(C)(C)CS(=O)(=O)NCO; CC(C)(C)C[S](=O)=O + [NH]CO; 75.7
isopropyl: CC(C)CS(=O)(=O)NCO; CC(C)C[S](=O)=O + [NH]CO; 75.9
cyclopropyl: O=S(=O)(CC1CC1)NCO; O=[S](=O)CC1CC1 + [NH]CO; 76.3
ethyl: CCCS(=O)(=O)NCO; CCC[S](=O)=O + [NH]CO; 76.4
vinyl: C=CCS(=O)(=O)NCO; C=CC[S](=O)=O + [NH]CO; 76.6
methylthio: CSCS(=O)(=O)NCO; CSC[S](=O)=O + [NH]CO; 76.6
hydroxymethyl: O=S(=O)(CCO)NCO; O=[S](=O)CCO + [NH]CO; 76.7
acetoxy: CC(=O)OCS(=O)(=O)NCO; CC(=O)OC[S](=O)=O + [NH]CO; 76.9
benzyl: O=S(=O)(CCc1ccccc1)NCO; O=[S](=O)CCc1ccccc1 + [NH]CO; 77.0
methyl: CCS(=O)(=O)NCO; CC[S](=O)=O + [NH]CO; 77.0
H: CS(=O)(=O)NCO; C[S](=O)=O + [NH]CO; 77.1
acetamido: CC(=O)NCS(=O)(=O)NCO; CC(=O)NC[S](=O)=O + [NH]CO; 77.2
hydroxy: O=S(=O)(CO)NCO; O=[S](=O)CO + [NH]CO; 77.2
mercapto: O=S(=O)(CS)NCO; O=[S](=O)CS + [NH]CO; 77.4
ethynyl: C#CCS(=O)(=O)NCO; C#CC[S](=O)=O + [NH]CO; 77.6
phenyl: O=S(=O)(Cc1ccccc1)NCO; O=[S](=O)Cc1ccccc1 + [NH]CO; 77.8
trifluoromethyl: O=S(=O)(CC(F)(F)F)NCO; O=[S](=O)CC(F)(F)F + [NH]CO; 77.8
bromo: O=S(=O)(CBr)NCO; O=[S](=O)CBr + [NH]CO; 77.9
fluoro: O=S(=O)(CF)NCO; O=[S](=O)CF + [NH]CO; 77.9
formyl: O=CCS(=O)(=O)NCO; O=CC[S](=O)=O + [NH]CO; 78.2
chloro: O=S(=O)(CCl)NCO; O=[S](=O)CCl + [NH]CO; 78.3
nitro: O=[N+]([O-])CS(=O)(=O)NCO; O=[N+]([O-])C[S](=O)=O + [NH]CO; 78.5
carboxy: O=C(O)CS(=O)(=O)NCO; O=C(O)C[S](=O)=O + [NH]CO; 79.0
acetyl: CC(=O)CS(=O)(=O)NCO; CC(=O)C[S](=O)=O + [NH]CO; 79.0
carbamoyl: NC(=O)CS(=O)(=O)NCO; NC(=O)C[S](=O)=O + [NH]CO; 79.1
methoxycarbonyl: COC(=O)CS(=O)(=O)NCO; COC(=O)C[S](=O)=O + [NH]CO; 79.3
cyano: N#CCS(=O)(=O)NCO; N#CC[S](=O)=O + [NH]CO; 79.3
methylsulfonyl: CS(=O)(=O)CS(=O)(=O)NCO; CS(=O)(=O)C[S](=O)=O + [NH]CO; 80.4

Deprotonation enthalpy:

substituent: molecule; product; deprotonation enthalpy (kcal/mol)
nitro: CC(=O)Oc1cc([N+](=O)[O-])n[nH]1; CC(=O)Oc1cc([N+](=O)[O-])n[n-]1; 324.3
methylsulfonyl: CC(=O)Oc1cc(S(C)(=O)=O)n[nH]1; CC(=O)Oc1cc(S(C)(=O)=O)n[n-]1; 329.3
trifluoromethyl: CC(=O)Oc1cc(C(F)(F)F)n[nH]1; CC(=O)Oc1cc(C(F)(F)F)n[n-]1; 330.8
chloro: CC(=O)Oc1cc(Cl)n[nH]1; CC(=O)Oc1cc(Cl)n[n-]1; 334.7
trifluoromethoxy: CC(=O)Oc1cc(OC(F)(F)F)n[nH]1; CC(=O)Oc1cc(OC(F)(F)F)n[n-]1; 336.7
fluoro: CC(=O)Oc1cc(F)n[nH]1; CC(=O)Oc1cc(F)n[n-]1; 337.1
phenyl: CC(=O)Oc1cc(-c2ccccc2)n[nH]1; CC(=O)Oc1cc(-c2ccccc2)n[n-]1; 337.3
methoxycarbonyl: COC(=O)c1cc(OC(C)=O)[nH]n1; COC(=O)c1cc(OC(C)=O)[n-]n1; 337.3
benzyl: CC(=O)Oc1cc(Cc2ccccc2)n[nH]1; CC(=O)Oc1cc(Cc2ccccc2)n[n-]1; 340.2
tert-butyl: CC(=O)Oc1cc(C(C)(C)C)n[nH]1; CC(=O)Oc1cc(C(C)(C)C)n[n-]1; 342.0
H: CC(=O)Oc1ccn[nH]1; CC(=O)Oc1ccn[n-]1; 342.9
isopropyl: CC(=O)Oc1cc(C(C)C)n[nH]1; CC(=O)Oc1cc(C(C)C)n[n-]1; 343.2
dimethylamino: CC(=O)Oc1cc(N(C)C)n[nH]1; CC(=O)Oc1cc(N(C)C)n[n-]1; 343.8

Proton affinity:

substituent: molecule; product; proton affinity (kcal/mol)
nitro: CN(C)c1cc([N+](=O)[O-])ccn1; CN(C)c1cc([N+](=O)[O-])cc[nH+]1; 221.3
cyano: CN(C)c1cc(C#N)ccn1; CN(C)c1cc(C#N)cc[nH+]1; 222.1
methylsulfonyl: CN(C)c1cc(S(C)(=O)=O)ccn1; CN(C)c1cc(S(C)(=O)=O)cc[nH+]1; 225.3
trifluoromethyl: CN(C)c1cc(C(F)(F)F)ccn1; CN(C)c1cc(C(F)(F)F)cc[nH+]1; 225.5
formyl: CN(C)c1cc(C=O)ccn1; CN(C)c1cc(C=O)cc[nH+]1; 227.3
carboxy: CN(C)c1cc(C(=O)O)ccn1; CN(C)c1cc(C(=O)O)cc[nH+]1; 229.0
fluoro: CN(C)c1cc(F)ccn1; CN(C)c1cc(F)cc[nH+]1; 229.0
chloro: CN(C)c1cc(Cl)ccn1; CN(C)c1cc(Cl)cc[nH+]1; 229.2
bromo: CN(C)c1cc(Br)ccn1; CN(C)c1cc(Br)cc[nH+]1; 229.3
acetyl: CC(=O)c1ccnc(N(C)C)c1; CC(=O)c1cc[nH+]c(N(C)C)c1; 230.1
carbamoyl: CN(C)c1cc(C(N)=O)ccn1; CN(C)c1cc(C(N)=O)cc[nH+]1; 230.3
methoxycarbonyl: COC(=O)c1ccnc(N(C)C)c1; COC(=O)c1cc[nH+]c(N(C)C)c1; 231.2
ethynyl: C#Cc1ccnc(N(C)C)c1; C#Cc1cc[nH+]c(N(C)C)c1; 231.9
H: 2-dimethylaminopyridine, CN(C)c1ccccn1; CN(C)c1cccc[nH+]1; 232.9
mercapto: CN(C)c1cc(S)ccn1; CN(C)c1cc(S)cc[nH+]1; 233.6
hydroxy: CN(C)c1cc(O)ccn1; CN(C)c1cc(O)cc[nH+]1; 235.0
acetoxy: CC(=O)Oc1ccnc(N(C)C)c1; CC(=O)Oc1cc[nH+]c(N(C)C)c1; 235.2
vinyl: C=Cc1ccnc(N(C)C)c1; C=Cc1cc[nH+]c(N(C)C)c1; 235.7
methyl: Cc1ccnc(N(C)C)c1; Cc1cc[nH+]c(N(C)C)c1; 236.1
ethyl: CCc1ccnc(N(C)C)c1; CCc1cc[nH+]c(N(C)C)c1; 236.6
phenyl: CN(C)c1cc(-c2ccccc2)ccn1; CN(C)c1cc(-c2ccccc2)cc[nH+]1; 236.6
methylthio: CSc1ccnc(N(C)C)c1; CSc1cc[nH+]c(N(C)C)c1; 237.1
isopropyl: CC(C)c1ccnc(N(C)C)c1; CC(C)c1cc[nH+]c(N(C)C)c1; 237.2
hydroxymethyl: CN(C)c1cc(CO)ccn1; CN(C)c1cc(CO)cc[nH+]1; 237.3
cyclopropyl: CN(C)c1cc(C2CC2)ccn1; CN(C)c1cc(C2CC2)cc[nH+]1; 237.6
tert-butyl: CN(C)c1cc(C(C)(C)C)ccn1; CN(C)c1cc(C(C)(C)C)cc[nH+]1; 237.8
methoxy: COc1ccnc(N(C)C)c1; COc1cc[nH+]c(N(C)C)c1; 238.2
benzyl: CN(C)c1cc(Cc2ccccc2)ccn1; CN(C)c1cc(Cc2ccccc2)cc[nH+]1; 238.3
aminomethyl: CN(C)c1cc(CN)ccn1; CN(C)c1cc(CN)cc[nH+]1; 238.4
acetamido: CC(=O)Nc1ccnc(N(C)C)c1; CC(=O)Nc1cc[nH+]c(N(C)C)c1; 238.6
amino: CN(C)c1cc(N)ccn1; CN(C)c1cc(N)cc[nH+]1; 241.6
dimethylamino: CN(C)c1ccnc(N(C)C)c1; CN(C)c1cc[nH+]c(N(C)C)c1; 245.6